# Computed bonds broken and formed (isolated molecules, 298.15 K, bond dissociation enthalpies in kJ/mol, machine-learned potential, ±2 kJ/mol)

CSC1(C(C)C)NC1C + S → CC(C)S + CSC1NC1C: ΔH 25 kJ/mol
  broken: C-C in CSC1(C(C)C)NC1C 370, S-H in S 380
  formed: C-S in CC(C)S 308, C-H in CSC1NC1C 417